Computed positions (Å), relaxed molecules. Atoms in the order of the SMILES, hydrogens last

{"atoms": ["C", "C", "C", "C", "C", "C", "O", "C", "C", "O", "C", "C", "C", "C", "C", "C", "H", "H", "H", "H", "H", "H", "H", "H", "H", "H", "H", "H", "H", "H", "H", "H"],
 "positions": [[-1.44, -4.021, -2.114], [-0.808, -3.047, -1.164], [-1.589, -2.168, -0.417], [-1.01, -1.29, 0.492], [0.375, -1.27, 0.66], [1.048, -0.324, 1.591], [2.26, -0.246, 1.649], [0.18, 0.577, 2.451], [-0.413, 1.727, 1.645], [-1.606, 1.941, 1.645], [0.553, 2.534, 0.828], [0.073, 3.866, 0.226], [0.792, 3.491, -1.088], [0.784, 2.018, -0.628], [1.165, -2.143, -0.092], [0.579, -3.019, -0.989], [-2.402, -3.657, -2.47], [-0.8, -4.201, -2.976], [-1.609, -4.979, -1.622], [-2.663, -2.167, -0.547], [-1.644, -0.613, 1.05], [-0.637, 0.031, 2.918], [0.832, 0.998, 3.215], [1.51, 2.621, 1.343], [-1.009, 3.849, 0.116], [0.374, 4.778, 0.734], [0.291, 3.727, -2.024], [1.805, 3.888, -1.115], [-0.098, 1.49, -0.992], [1.669, 1.412, -0.803], [2.238, -2.113, 0.04], [1.2, -3.691, -1.568]]}

Bonds of each atom but hydrogen, with their lengths:
C1: C2 1.500, H17 1.088, H18 1.089, H19 1.090
C2: C1 1.500, C3 1.393, C16 1.398
C3: C2 1.393, C4 1.390, H20 1.082
C4: C3 1.390, C5 1.395, H21 1.082
C5: C4 1.395, C6 1.488, C15 1.397
C6: C5 1.488, O7 1.216, C8 1.518
O7: C6 1.216
C8: C6 1.518, C9 1.524, H22 1.088, H23 1.089
C9: C8 1.524, O10 1.212, C11 1.501
O10: C9 1.212
C11: C9 1.501, C12 1.539, C14 1.562, H24 1.090
C12: C11 1.539, C13 1.544, H25 1.088, H26 1.086
C13: C12 1.544, C14 1.543, H27 1.088, H28 1.088
C14: C11 1.562, C13 1.543, H29 1.091, H30 1.087
C15: C5 1.397, C16 1.384, H31 1.082
C16: C2 1.398, C15 1.384, H32 1.083

Double bonds: C6=O7, C9=O10
Aromatic bonds: C2:C3, C2:C16, C3:C4, C4:C5, C5:C15, C15:C16

SMILES: Cc1ccc(C(=O)CC(=O)C2CCC2)cc1

---

{"atoms": ["N", "C", "O", "C", "C", "C", "C", "C", "C", "C", "N", "O", "O", "C", "H", "H", "H", "H", "H", "H", "H", "H"],
 "positions": [[3.112, 1.198, -2.103], [1.94, 0.509, -1.988], [1.552, -0.256, -2.848], [1.135, 0.772, -0.752], [1.321, 1.892, 0.061], [0.53, 2.07, 1.188], [-0.444, 1.133, 1.507], [-0.647, 0.01, 0.698], [-1.689, -0.942, 1.076], [-2.018, -2.04, 0.398], [-3.08, -2.905, 0.884], [-3.316, -3.89, 0.196], [-3.662, -2.614, 1.918], [0.15, -0.154, -0.436], [3.703, 0.928, -2.87], [3.556, 1.58, -1.29], [2.056, 2.643, -0.196], [0.666, 2.94, 1.813], [-1.058, 1.27, 2.387], [-2.246, -0.741, 1.983], [-1.589, -2.405, -0.52], [0.026, -0.997, -1.102]]}

Bonds of each atom but hydrogen, with their lengths:
N1: C2 1.364, H15 1.005, H16 1.002
C2: N1 1.364, O3 1.215, C4 1.498
O3: C2 1.215
C4: C2 1.498, C5 1.396, C14 1.388
C5: C4 1.396, C6 1.388, H17 1.082
C6: C5 1.388, C7 1.389, H18 1.080
C7: C6 1.389, C8 1.399, H19 1.082
C8: C7 1.399, C9 1.461, C14 1.396
C9: C8 1.461, C10 1.332, H20 1.083
C10: C9 1.332, N11 1.453, H21 1.077
N11: C10 1.453, O12 1.224, O13 1.222
O12: N11 1.224
O13: N11 1.222
C14: C4 1.388, C8 1.396, H22 1.081

Double bonds: C2=O3, C9=C10, N11=O12
Aromatic bonds: C4:C5, C4:C14, C5:C6, C6:C7, C7:C8, C8:C14

C9=C10 E: C8 and N11 on opposite sides

SMILES: NC(=O)c1cccc(/C=C/[N+](=O)[O-])c1

---

{"atoms": ["C", "C", "C", "C", "C", "C", "C", "C", "C", "C", "N", "O", "H", "H", "H", "H", "H", "H", "H", "H", "H", "H", "H"],
 "positions": [[-2.012, -2.582, -0.705], [-1.014, -1.475, -0.553], [-1.079, -0.572, 0.436], [-0.213, 0.604, 0.629], [0.189, 0.955, 1.922], [1.013, 2.052, 2.138], [1.436, 2.828, 1.064], [1.022, 2.503, -0.224], [0.202, 1.403, -0.44], [0.03, -1.452, -1.634], [1.321, -1.492, -1.208], [-0.276, -1.479, -2.812], [-2.479, -2.52, -1.687], [-1.522, -3.556, -0.642], [-2.779, -2.522, 0.064], [-1.858, -0.707, 1.18], [-0.144, 0.356, 2.76], [1.321, 2.304, 3.143], [2.073, 3.684, 1.229], [1.331, 3.114, -1.062], [-0.133, 1.169, -1.442], [2.034, -1.355, -1.902], [1.536, -1.265, -0.255]]}

Bonds of each atom but hydrogen, with their lengths:
C1: C2 1.498, H13 1.089, H14 1.092, H15 1.088
C2: C1 1.498, C3 1.341, C10 1.503
C3: C2 1.341, C4 1.473, H16 1.086
C4: C3 1.473, C5 1.399, C9 1.398
C5: C4 1.399, C6 1.389, H17 1.083
C6: C5 1.389, C7 1.391, H18 1.081
C7: C6 1.391, C8 1.391, H19 1.080
C8: C7 1.391, C9 1.389, H20 1.082
C9: C4 1.398, C8 1.389, H21 1.082
C10: C2 1.503, N11 1.360, O12 1.217
N11: C10 1.360, H22 1.004, H23 1.003
O12: C10 1.217

Double bonds: C2=C3, C10=O12
Aromatic bonds: C4:C5, C4:C9, C5:C6, C6:C7, C7:C8, C8:C9

C2=C3 Z: C10 and C4 on the same side

SMILES: C/C(=C/c1ccccc1)C(N)=O

---

{"atoms": ["C", "C", "C", "C", "C", "C", "O", "C", "C", "C", "C", "C", "C", "C", "C", "H", "H", "H", "H", "H", "H", "H", "H", "H", "H", "H", "H", "H", "H", "H", "H", "H", "H"],
 "positions": [[-0.531, 3.309, -0.138], [-0.595, 1.928, -0.788], [-0.373, 2.071, -2.293], [-1.972, 1.317, -0.539], [0.472, 0.944, -0.231], [1.881, 1.394, -0.546], [2.655, 0.761, -1.225], [0.38, 0.741, 1.255], [0.33, -0.436, 1.897], [0.371, -1.788, 1.316], [1.231, -2.143, 0.271], [1.225, -3.439, -0.235], [0.37, -4.398, 0.293], [-0.474, -4.062, 1.347], [-0.464, -2.771, 1.858], [-0.753, 3.269, 0.929], [0.441, 3.782, -0.271], [-1.275, 3.959, -0.602], [-0.371, 1.097, -2.782], [-1.168, 2.674, -2.735], [0.577, 2.559, -2.516], [-2.055, 0.339, -1.016], [-2.749, 1.964, -0.951], [-2.162, 1.191, 0.526], [0.331, -0.007, -0.745], [2.199, 2.347, -0.088], [0.34, 1.636, 1.862], [0.202, -0.404, 2.973], [1.919, -1.416, -0.137], [1.898, -3.698, -1.041], [0.369, -5.403, -0.103], [-1.135, -4.803, 1.771], [-1.117, -2.512, 2.682]]}

Bonds of each atom but hydrogen, with their lengths:
C1: C2 1.528, H16 1.091, H17 1.089, H18 1.091
C2: C1 1.528, C3 1.528, C4 1.527, C5 1.555
C3: C2 1.528, H19 1.090, H20 1.091, H21 1.091
C4: C2 1.527, H22 1.091, H23 1.092, H24 1.089
C5: C2 1.555, C6 1.512, C8 1.503, H25 1.090
C6: C5 1.512, O7 1.209, H26 1.104
O7: C6 1.209
C8: C5 1.503, C9 1.342, H27 1.082
C9: C8 1.342, C10 1.472, H28 1.084
C10: C9 1.472, C11 1.399, C15 1.399
C11: C10 1.399, C12 1.391, H29 1.081
C12: C11 1.391, C13 1.389, H30 1.082
C13: C12 1.389, C14 1.391, H31 1.080
C14: C13 1.391, C15 1.388, H32 1.080
C15: C10 1.399, C14 1.388, H33 1.083

Double bonds: C6=O7, C8=C9
Aromatic bonds: C10:C11, C10:C15, C11:C12, C12:C13, C13:C14, C14:C15

C5 [C@@H]: H25, C6, C8 clockwise seen from C2
C8=C9 Z: C5 and C10 on the same side

SMILES: CC(C)(C)[C@@H](C=O)/C=C\c1ccccc1